Computed torsional profiles (isolated molecules, the rest relaxed at each angle, atoms numbered as in the SMILES, hydrogens last, from a machine-learned potential, ±0.1 kcal/mol)

Cc1cccc(-c2ccco2)c1

| C5-C6-C7-C8 angle (degrees) | energy (kcal/mol) |
| --- | --- |
| -165 | 0.1 |
| -150 | 0.5 |
| -135 | 1.3 |
| -120 | 2.5 |
| -105 | 3.7 |
| -90 | 4.3 |
| -75 | 3.7 |
| -60 | 2.6 |
| -45 | 1.4 |
| -30 | 0.5 |
| -15 | 0.1 |
| 0 | 0.0 |
| 15 | 0.1 |
| 30 | 0.5 |
| 45 | 1.4 |
| 60 | 2.6 |
| 75 | 3.7 |
| 90 | 4.3 |
| 105 | 3.7 |
| 120 | 2.5 |
| 135 | 1.3 |
| 150 | 0.5 |
| 165 | 0.1 |
| 180 | 0.0 |

C[C@@H](C#N)CN

| C1-C2-C5-N6 angle (degrees) | energy (kcal/mol) |
| --- | --- |
| -165 | 2.4 |
| -150 | 4.0 |
| -135 | 5.4 |
| -120 | 5.6 |
| -105 | 4.3 |
| -90 | 2.2 |
| -75 | 0.5 |
| -60 | 0.0 |
| -45 | 0.9 |
| -30 | 2.7 |
| -15 | 4.7 |
| 0 | 5.7 |
| 15 | 5.0 |
| 30 | 3.2 |
| 45 | 1.3 |
| 60 | 0.5 |
| 75 | 0.9 |
| 90 | 2.3 |
| 105 | 3.8 |
| 120 | 4.5 |
| 135 | 4.0 |
| 150 | 2.7 |
| 165 | 1.7 |
| 180 | 1.5 |

C1=C[C@@H]2C(=C1)C=C[C@@H]2Cc1ccccc1

| C7-C8-C9-C10 angle (degrees) | energy (kcal/mol) |
| --- | --- |
| -165 | 1.4 |
| -150 | 3.6 |
| -135 | 5.7 |
| -120 | 6.1 |
| -105 | 5.0 |
| -90 | 3.5 |
| -75 | 2.4 |
| -60 | 1.6 |
| -45 | 1.9 |
| -30 | 2.5 |
| -15 | 3.6 |
| 0 | 4.5 |
| 15 | 4.0 |
| 30 | 2.4 |
| 45 | 0.8 |
| 60 | 0.0 |
| 75 | 0.4 |
| 90 | 1.7 |
| 105 | 3.3 |
| 120 | 3.9 |
| 135 | 3.1 |
| 150 | 1.5 |
| 165 | 0.4 |
| 180 | 0.3 |